# Heats of reaction, computed (isolated molecules, 298.15 K, machine-learned potential, ±0.6 kcal/mol)

reaction,heat of reaction (kcal/mol),ΔG (kcal/mol)
OB(O)C1CC(Cl)COO1 -> OB(O)C1C=CCOO1 + Cl (hydrogen chloride),13.0,2.2
C[Si](C)(CCl)CPC=O + Cl (hydrogen chloride) -> C[Si](C)(C)CPC=O + ClCl (chlorine),25.5,24.9
CC1C=COC1 + COC (dimethyl ether) -> COCC1C=COC1 + C (methane),-6.1,-4.6